## Calculated deprotonation enthalpies (gas phase, 298.15 K, ±2 kJ/mol)

### CC(=O)OC(C[N+](=O)[O-])C1CC1

ion formed,atom,deprotonation enthalpy (kJ/mol)
CC(=O)OC([CH-][N+](=O)[O-])C1CC1,C,1460.6
[CH2-]C(=O)OC(C[N+](=O)[O-])C1CC1,C,1508.3

### CSCOC(=O)CC(N)=O

ion formed,atom,deprotonation enthalpy (kJ/mol)
CSCOC(=O)[CH-]C(N)=O,C,1424.5
CSCOC(=O)CC([NH-])=O,N,1468.7

### COC(C[N+](=O)[O-])=NCc1ccco1

ion formed,atom,deprotonation enthalpy (kJ/mol)
COC([CH-][N+](=O)[O-])=NCc1ccco1,C,1410.9

### N#CCC1CCC1c1ccc([N+](=O)[O-])cc1

ion formed,atom,deprotonation enthalpy (kJ/mol)
N#C[CH-]C1CCC1c1ccc([N+](=O)[O-])cc1,C,1498.6

### C#CC(C=C)CCC=C

ion formed,atom,deprotonation enthalpy (kJ/mol)
[C-]#CC(C=C)CCC=C,C,1568.3

### C#Cc1cc2cccc(C(N)=O)c2[nH]1

ion formed,atom,deprotonation enthalpy (kJ/mol)
C#Cc1cc2cccc(C(N)=O)c2[n-]1,N,1394.2
C#Cc1cc2cccc(C([NH-])=O)c2[nH]1,N,1445.1
[C-]#Cc1cc2cccc(C(N)=O)c2[nH]1,C,1524.3

### CC(=O)OCC=CC(N)=O

ion formed,atom,deprotonation enthalpy (kJ/mol)
CC(=O)OCC=CC([NH-])=O,N,1482.7
[CH2-]C(=O)OCC=CC(N)=O,C,1530.9